**Reaction enthalpies from bond strengths, calculated (gas phase, 298.15 K, bond dissociation enthalpies in kcal/mol, from a machine-learned potential, ±0.5 kcal/mol)**

COC(=O)c1ccc(O)cc1 + O -> O=C(O)c1ccc(O)cc1 + CO
Broken: C-O in COC(=O)c1ccc(O)cc1 100.3, O-H in O 118.6
Formed: C-O in O=C(O)c1ccc(O)cc1 109.4, O-H in CO 104.7
ΔH = 218.9 - 214.1 = 4.8 kcal/mol